Relaxed molecules: calculated positions (Å); atoms in the order of the SMILES, hydrogens last

## C=C[C@@H](CCO)C[C@H](C=C)N(C)C

atom x y z
C1 2.966 -0.728 0.229
C2 2.150 -0.413 -0.776
C3 1.060 0.613 -0.701
C4 1.283 1.688 -1.771
C5 0.402 2.912 -1.598
O6 0.722 3.944 -2.520
C7 -0.309 -0.060 -0.851
C8 -0.626 -1.056 0.264
C9 -1.975 -1.686 0.036
C10 -2.175 -3.000 -0.055
N11 -0.471 -0.436 1.587
C12 -0.454 -1.429 2.644
C13 -1.442 0.604 1.879
H14 2.871 -0.244 1.192
H15 3.743 -1.470 0.115
H16 2.261 -0.922 -1.731
H17 1.106 1.080 0.285
H18 2.322 2.017 -1.739
H19 1.116 1.254 -2.765
H20 0.563 3.343 -0.609
H21 -0.657 2.652 -1.676
H22 0.566 3.610 -3.405
H23 -1.099 0.692 -0.904
H24 -0.342 -0.601 -1.801
H25 0.124 -1.851 0.229
H26 -2.823 -1.014 -0.058
H27 -3.158 -3.415 -0.223
H28 -1.349 -3.696 0.031
H29 -1.410 -1.959 2.757
H30 0.324 -2.164 2.439
H31 -0.222 -0.938 3.589
H32 -2.471 0.229 1.972
H33 -1.174 1.076 2.823
H34 -1.422 1.371 1.108

## C[Si](C)(C)[C@@H](O)/C=C\CO

atom x y z
C1 1.269 1.646 -2.120
Si2 1.068 0.209 -0.952
C3 2.734 -0.393 -0.352
C4 0.116 -1.176 -1.756
C5 0.053 0.821 0.542
O6 -1.161 1.302 -0.020
C7 -0.075 -0.255 1.565
C8 -1.151 -0.957 1.946
C9 -2.560 -0.759 1.458
O10 -3.086 0.533 1.806
H11 1.787 1.342 -3.032
H12 1.844 2.451 -1.661
H13 0.292 2.042 -2.395
H14 3.261 0.384 0.204
H15 2.637 -1.265 0.295
H16 3.365 -0.676 -1.196
H17 -0.024 -2.009 -1.065
H18 -0.868 -0.824 -2.067
H19 0.636 -1.553 -2.638
H20 0.616 1.645 1.006
H21 -1.825 1.385 0.679
H22 0.865 -0.496 2.054
H23 -1.007 -1.713 2.709
H24 -3.206 -1.537 1.866
H25 -2.618 -0.800 0.374
H26 -2.961 0.651 2.751

## CC(=O)O/N=C/C=C/Cc1ccccc1

atom x y z
C1 2.912 1.432 3.425
C2 1.767 2.178 4.039
O3 1.824 2.835 5.037
O4 0.548 2.108 3.412
N5 0.555 1.325 2.238
C6 -0.622 1.331 1.732
C7 -0.873 0.593 0.512
C8 -2.090 0.568 -0.046
C9 -2.460 -0.164 -1.304
C10 -1.321 -0.910 -1.941
C11 -0.502 -0.287 -2.879
C12 0.581 -0.961 -3.436
C13 0.855 -2.270 -3.058
C14 0.043 -2.901 -2.123
C15 -1.038 -2.223 -1.569
H16 2.681 0.373 3.351
H17 3.780 1.593 4.055
H18 3.099 1.788 2.415
H19 -1.427 1.883 2.212
H20 -0.039 0.063 0.072
H21 -2.894 1.116 0.435
H22 -3.274 -0.857 -1.072
H23 -2.876 0.556 -2.013
H24 -0.711 0.734 -3.174
H25 1.206 -0.464 -4.165
H26 1.695 -2.795 -3.490
H27 0.248 -3.920 -1.826
H28 -1.667 -2.717 -0.840

## C#C/C=C\OCC(=C)OC(C)=O

atom x y z
C1 0.093 -2.429 -2.688
C2 -0.701 -1.591 -2.334
C3 -1.633 -0.592 -1.943
C4 -1.814 -0.209 -0.673
O5 -1.157 -0.797 0.350
C6 -1.101 -0.021 1.541
C7 -0.244 1.200 1.352
C8 -0.530 2.404 1.835
O9 0.851 1.052 0.518
C10 1.690 0.000 0.752
C11 2.579 -0.226 -0.427
O12 1.679 -0.628 1.773
H13 0.780 -3.179 -2.993
H14 -2.228 -0.114 -2.706
H15 -2.514 0.576 -0.412
H16 -0.679 -0.681 2.292
H17 -2.102 0.292 1.847
H18 0.139 3.236 1.681
H19 -1.441 2.557 2.393
H20 2.988 0.718 -0.779
H21 1.975 -0.654 -1.227
H22 3.372 -0.913 -0.153